**Geometry (computed, gas phase, Å, at the energy minimum)**

22
C7H13ClS
H 2.5034 1.3321 2.8852
C 1.4877 1.2182 2.5142
S 1.5390 -0.0641 1.2501
C -0.1365 0.8656 -1.4616
C -0.5332 -1.5204 0.2038
Cl -2.4569 1.0979 -0.0405
H 0.9482 0.9907 -1.4178
H -1.6186 -1.6286 0.1459
H -0.5390 1.6814 -2.0607
C -0.2353 -0.1727 0.8584
C 0.0528 -1.6218 -1.2010
H -0.0292 -0.5471 -3.0769
C -0.6502 0.9944 -0.0364
H -0.7667 -0.1004 1.8081
H 0.8409 0.9186 3.3364
H 1.1444 -1.5782 -1.1522
C -0.4650 -0.4880 -2.0794
H -0.2063 -2.5878 -1.6352
H 1.1563 2.1720 2.1102
H -1.5470 -0.5825 -2.1947
H -0.3320 1.9378 0.3997
H -0.1567 -2.3173 0.8445

Structure: CS[C@@H]1CCCC[C@H]1Cl

24
C7H15NS
H 1.5963 0.8913 -0.0567
H 0.3804 -0.0101 -2.7006
H -1.2312 1.8374 -2.3613
H -1.8720 -0.4167 -1.5192
C -1.6010 0.3775 -0.8185
H 0.1676 -1.7173 -0.7518
C -0.7108 1.4024 -1.5074
H -2.5336 0.8388 -0.4845
H -0.6706 0.5274 1.0962
H 1.2494 1.4902 -2.4223
C 1.5783 -0.4435 2.4594
H -0.4924 2.2229 -0.8174
H 0.6518 -0.0268 2.8482
H 2.1883 0.3456 2.0268
H -2.6224 -0.8724 1.3171
H 2.2243 -0.3864 -1.0845
N -1.7867 -1.2929 0.9329
S 1.2690 -1.7742 1.2835
H 2.1279 -0.8955 3.2818
H -1.3146 -1.7897 1.6784
C 0.4092 -0.9027 -0.0620
C 0.5954 0.7559 -1.9500
C -0.9106 -0.2713 0.3772
C 1.3080 0.1100 -0.7653

Structure: CS[C@@H]1CCCC[C@H]1N